## Conformers of CCCOC(=O)[C@H](O)c1ccccc1 (computed, isolated molecules, atoms numbered as in the SMILES, hydrogens last, ±0.4 kJ/mol)

| conformer | shape | relative energy (kJ/mol) |
| --- | --- | --- |
| 1 | C1-C2-C3-O4 -63°; C2-C3-O4-C5 164°; C3-O4-C5-O6 4°; O4-C5-C7-O8 -174°; C5-C7-O8-H23 -3°; hydrogen bond O8-H···O6 2.02 Å | 0.0 |
| 2 | C1-C2-C3-O4 179°; C2-C3-O4-C5 83°; C3-O4-C5-O6 6°; O4-C5-C7-O8 -168°; C5-C7-O8-H23 -8°; hydrogen bond O8-H···O6 2.03 Å | 1.3 |
| 3 | C1-C2-C3-O4 64°; C2-C3-O4-C5 176°; C3-O4-C5-O6 3°; O4-C5-C7-O8 -173°; C5-C7-O8-H23 -3°; hydrogen bond O8-H···O6 2.02 Å | 1.5 |
| 4 | C1-C2-C3-O4 -179°; C2-C3-O4-C5 176°; C3-O4-C5-O6 4°; O4-C5-C7-O8 -172°; C5-C7-O8-H23 -5°; hydrogen bond O8-H···O6 2.02 Å | 2.2 |
| 5 | C1-C2-C3-O4 -60°; C2-C3-O4-C5 -84°; C3-O4-C5-O6 1°; O4-C5-C7-O8 -170°; C5-C7-O8-H23 -6°; hydrogen bond O8-H···O6 2.02 Å | 2.8 |